Reaction enthalpies from bond strengths, computed (isolated molecules, 298.15 K, bond dissociation enthalpies in kcal/mol, ±0.5 kcal/mol)

OCCn1ncnn1 + CCl (chloromethane) → C (methane) + OCC(Cl)n1ncnn1: ΔH -2.0 kcal/mol
  broken: H-C in OCCn1ncnn1 95.4, C-Cl in CCl (chloromethane) 83.6
  formed: H-C in C (methane) 104.7, C-Cl in OCC(Cl)n1ncnn1 76.3

CCCC(C)(C)C(N)=O + O (water) → CC(C)(CCO)C(N)=O + C (methane): ΔH 7.3 kcal/mol
  broken: C-C in CCCC(C)(C)C(N)=O 89.1, O-H in O (water) 118.6
  formed: C-O in CC(C)(CCO)C(N)=O 95.7, C-H in C (methane) 104.7

NC(=O)N1CCCCC1 + N (ammonia) → NN (hydrazine) + O=CN1CCCCC1: ΔH 41.7 kcal/mol
  broken: N-C in NC(=O)N1CCCCC1 94.1, N-H in N (ammonia) 107.2
  formed: N-N in NN (hydrazine) 65.4, C-H in O=CN1CCCCC1 94.2

CCOC(=S)C[SiH3] + Cl (hydrogen chloride) → [SiH3]CC(=S)Cl + CCO (ethanol): ΔH 14.8 kcal/mol
  broken: C-O in CCOC(=S)C[SiH3] 94.8, Cl-H in Cl (hydrogen chloride) 103.0
  formed: C-Cl in [SiH3]CC(=S)Cl 78.2, O-H in CCO (ethanol) 104.8